**Calculated conformers of O=C(N[C@@H]1C[C@@]23CCCC[C@H]2CNC[C@@H]13)c1ccno1 (gas phase, atoms numbered as in the SMILES, hydrogens last, ±0.1 kcal/mol)**

conformer: shape | relative energy (kcal/mol)
1: O1-C2-N3-C4 0°; C2-N3-C4-C5 171°; O1-C2-C16-C17 2° | 0.00
2: O1-C2-N3-C4 1°; C2-N3-C4-C5 54°; O1-C2-C16-C17 2° | 1.69
3: O1-C2-N3-C4 -2°; C2-N3-C4-C5 170°; O1-C2-C16-C17 1° | 1.86
4: O1-C2-N3-C4 2°; C2-N3-C4-C5 -75°; O1-C2-C16-C17 -1° | 2.18